Computed geometry and vibrations (isolated molecules, Å, at the energy minimum):

**O=C(/C=C(\O)B(O)O)Cc1ccco1, C8H9BO5**

23
C8H9BO5
H -0.971 3.562 2.227
H -1.268 -2.775 1.459
H -0.018 1.791 -2.547
B -0.581 3.175 0.376
C -0.441 -1.716 -1.249
C -0.240 -2.583 1.208
C 0.912 -2.757 2.042
O 1.574 -1.995 0.052
O -0.878 2.806 1.645
H -0.049 -2.268 -2.101
C -0.478 0.724 -0.490
C -0.294 -0.236 -1.560
O -0.118 2.563 -1.939
H -0.238 4.570 -0.900
H 3.033 -2.346 1.476
C 0.217 -2.123 0.016
H -1.508 -1.932 -1.166
O -0.048 0.116 -2.718
C 1.976 -2.385 1.291
C -0.388 2.059 -0.724
H -0.686 0.384 0.512
O -0.449 4.479 0.034
H 0.941 -3.111 3.057

Vibrational wavenumbers, cm⁻¹: 18, 36, 50, 66, 118, 128, 134, 236, 273, 315, 322, 413, 435, 448, 502, 565, 590, 610, 634, 641, 674, 733, 750, 782, 820, 837, 855, 879, 899, 908, 915, 937, 970, 1022, 1030, 1053, 1102, 1141, 1156, 1182, 1230, 1243, 1288, 1324, 1369, 1401, 1422, 1429, 1453, 1480, 1549, 1644, 1659, 1685, 3058, 3116, 3222, 3257, 3269, 3294, 3295, 3832, 3859
Zero-point energy: 108.0 kcal/mol
Entropy at 298.15 K (vibrations below 60 cm^-1 counted as 60): 481.7 J/(mol K)
Rotational constants (GHz): 1.112, 0.380, 0.312

**O=C(/C=C(/O)Br)CC(F)(F)F, C5H4BrF3O2**

15
C5H4BrF3O2
C -0.278 1.044 1.218
O 1.892 0.554 0.402
F -0.568 2.602 -0.525
F -1.996 2.630 1.088
Br 2.716 -1.747 -1.347
H 0.280 1.753 1.823
O 0.267 -2.902 -1.538
H 0.908 -3.419 -2.035
C 0.881 -1.849 -0.982
C 0.727 0.213 0.426
C 0.187 -0.975 -0.238
H -0.886 0.409 1.861
F -2.039 1.039 -0.361
C -1.222 1.831 0.346
H -0.869 -1.184 -0.139

Vibrational wavenumbers, cm⁻¹: 25, 25, 68, 114, 138, 184, 241, 332, 348, 357, 376, 426, 525, 540, 542, 582, 604, 675, 765, 833, 870, 934, 965, 1065, 1175, 1183, 1217, 1266, 1291, 1314, 1371, 1409, 1471, 1659, 1750, 3084, 3158, 3201, 3807
Zero-point energy: 57.0 kcal/mol
Entropy at 298.15 K (vibrations below 60 cm^-1 counted as 60): 447.2 J/(mol K)
Rotational constants (GHz): 1.861, 0.339, 0.309

**O=C(/C=C(/O)Br)C[C@H]1CO1, C6H7BrO3**

17
C6H7BrO3
H -1.548 0.996 -1.252
O -2.001 -0.303 0.351
C -0.106 -0.673 -1.229
Br 3.506 1.682 0.949
O 1.909 0.589 -1.359
H -3.612 -0.403 -1.032
C 1.027 0.243 0.825
C -2.649 -0.841 -0.805
H 0.054 -0.731 -2.304
O 1.804 0.909 2.918
H -0.107 -1.682 -0.810
C 1.946 0.854 1.584
C -1.437 -0.036 -0.937
H 0.184 -0.182 1.353
H 2.553 1.380 3.296
C 1.053 0.113 -0.639
H -2.575 -1.916 -0.908

Vibrational wavenumbers, cm⁻¹: 28, 39, 79, 128, 136, 193, 260, 339, 343, 358, 395, 458, 541, 584, 629, 730, 800, 850, 881, 934, 937, 972, 1084, 1105, 1151, 1164, 1179, 1213, 1237, 1282, 1285, 1310, 1406, 1447, 1460, 1533, 1661, 1748, 3049, 3114, 3118, 3138, 3191, 3211, 3810
Zero-point energy: 77.9 kcal/mol
Entropy at 298.15 K (vibrations below 60 cm^-1 counted as 60): 435.3 J/(mol K)
Rotational constants (GHz): 2.253, 0.422, 0.365

**O=C(/C=C(\O)Br)C[C@H]1CO1, C6H7BrO3**

17
C6H7BrO3
C 1.431 -1.126 2.218
Br 0.999 1.524 -3.805
C -0.277 1.160 -2.481
O -2.148 0.641 -0.544
H 1.183 -2.180 2.205
O -1.448 1.689 -2.715
H 0.545 0.842 1.856
H -1.535 -0.639 1.461
H 1.020 0.004 -1.255
C 0.560 -0.187 1.516
H 2.022 -0.784 3.057
C -1.004 0.178 -0.415
C -0.673 -0.662 0.797
C 0.032 0.409 -1.391
H -2.009 1.406 -1.924
H -0.508 -1.690 0.469
O 1.812 -0.583 0.951

Vibrational wavenumbers, cm⁻¹: 28, 68, 82, 145, 170, 209, 277, 331, 355, 382, 467, 575, 614, 702, 800, 808, 834, 880, 930, 950, 974, 979, 1096, 1112, 1142, 1164, 1173, 1212, 1273, 1287, 1314, 1375, 1448, 1455, 1458, 1534, 1616, 1675, 2917, 3051, 3116, 3118, 3139, 3213, 3256
Zero-point energy: 78.2 kcal/mol
Entropy at 298.15 K (vibrations below 60 cm^-1 counted as 60): 425.7 J/(mol K)
Rotational constants (GHz): 1.672, 0.434, 0.351

**O=C(/C=C(/O)Br)CCCl, C5H6BrClO2**

15
C5H6BrClO2
C 0.282 -0.113 0.198
O 1.347 0.927 -3.213
H -1.494 0.920 0.775
H 2.222 0.926 -3.612
C -1.098 -0.622 2.224
H -0.751 -1.648 2.271
O 1.244 -0.498 0.835
H -0.585 0.694 -1.650
Cl -2.754 -0.591 2.895
H -1.771 -0.699 0.180
C 0.339 0.372 -1.188
C -1.106 -0.101 0.806
H -0.476 -0.013 2.871
C 1.432 0.462 -1.958
Br 3.167 -0.018 -1.434

Vibrational wavenumbers, cm⁻¹: 29, 65, 80, 94, 151, 173, 264, 318, 347, 348, 416, 532, 572, 609, 694, 781, 808, 832, 956, 1017, 1050, 1113, 1155, 1209, 1243, 1285, 1307, 1368, 1413, 1467, 1500, 1663, 1749, 3043, 3084, 3115, 3177, 3185, 3809
Zero-point energy: 65.8 kcal/mol
Entropy at 298.15 K (vibrations below 60 cm^-1 counted as 60): 435.5 J/(mol K)
Rotational constants (GHz): 2.909, 0.304, 0.276

**O=C(/C=C(/O)Br)CCc1ccccc1, C11H11BrO2**

25
C11H11BrO2
C -0.794 -0.376 -0.682
H -1.847 -0.297 -0.411
H 2.238 -3.910 -0.923
Br -1.639 5.241 -1.085
H 0.997 3.102 0.680
H -0.748 -0.314 -1.769
H 1.021 0.765 -0.368
H 1.256 -1.805 -1.749
C -0.035 0.800 -0.083
C -0.594 2.145 -0.497
C -0.196 -3.504 1.394
H -1.591 -1.874 1.438
H 1.308 -5.007 1.093
C 0.128 3.299 0.065
C 1.404 -3.464 -0.399
C -0.230 -1.686 -0.207
O -1.560 2.236 -1.229
C 0.882 -4.082 0.733
C -0.746 -2.316 0.925
C 0.850 -2.277 -0.863
H -0.613 -3.981 2.270
H 0.176 6.411 0.276
H -0.045 0.750 1.010
O 0.562 5.553 0.476
C -0.184 4.591 -0.094

Vibrational wavenumbers, cm⁻¹: 18, 21, 50, 50, 81, 96, 171, 193, 232, 317, 335, 339, 347, 410, 413, 514, 529, 564, 567, 612, 629, 709, 728, 768, 780, 833, 845, 859, 925, 960, 987, 1004, 1008, 1019, 1037, 1050, 1099, 1106, 1159, 1174, 1198, 1207, 1234, 1244, 1303, 1310, 1336, 1363, 1381, 1414, 1459, 1488, 1496, 1534, 1633, 1655, 1666, 1753, 3022, 3058, 3062, 3110, 3166, 3169, 3182, 3185, 3194, 3207, 3810
Zero-point energy: 122.1 kcal/mol
Entropy at 298.15 K (vibrations below 60 cm^-1 counted as 60): 503.5 J/(mol K)
Rotational constants (GHz): 1.850, 0.148, 0.145